Calculated bond dissociation enthalpies (gas phase, 298.15 K, some bonds left out, machine-learned potential, ±1.9 kJ/mol):

CC(N)(O)Cl:

bond	radicals formed	bond dissociation enthalpy (kJ/mol)
N-H	CC([NH])(O)Cl + hydrogen atom, [H]	429
C-O	C[C](N)Cl + hydroxyl radical, [OH]	404
C-N	C[C](O)Cl + amino radical, [NH2]	373
C-C	methyl radical, [CH3] + N[C](O)Cl	367
C-Cl	C[C](N)O + chlorine atom, [Cl]	352

NCSSCB(O)O:

bond	radicals formed	bond dissociation enthalpy (kJ/mol)
B-O	NCSSC[B]O + hydroxyl radical, [OH]	626
O-H	NCSSCB([O])O + hydrogen atom, [H]	466
N-H	[NH]CSSCB(O)O + hydrogen atom, [H]	425
C-B	[CH2]SSCN + O[B]O	417
C-H	N[CH]SSCB(O)O + hydrogen atom, [H]	375
C-H	NCSS[CH]B(O)O + hydrogen atom, [H]	373
C-N	amino radical, [NH2] + [CH2]SSCB(O)O	349
S-S	NC[S] + OB(O)C[S]	277
C-S	NCS[S] + [CH2]B(O)O	236
C-S	[CH2]N + OB(O)CS[S]	224

O=CCCC(=O)CCl:

bond	radicals formed	bond dissociation enthalpy (kJ/mol)
C-H	O=CC[CH]C(=O)CCl + hydrogen atom, [H]	393
C-H	O=C[CH]CC(=O)CCl + hydrogen atom, [H]	391
C-H	O=[C]CCC(=O)CCl + hydrogen atom, [H]	379
C-H	O=CCCC(=O)[CH]Cl + hydrogen atom, [H]	378
C-C	[CH2]CC=O + O=[C]CCl	359
C-C	formyl radical, [CH]=O + [CH2]CC(=O)CCl	358
C-C	O=[C]CCC=O + [CH2]Cl	342
C-C	[CH2]C=O + [CH2]C(=O)CCl	329
C-Cl	[CH2]C(=O)CCC=O + chlorine atom, [Cl]	322